Computed vibrations of COP(=O)(OC)[C@@H]1CCC[C@H](C(F)(F)F)C1, C9H16F3O3P (gas phase, harmonic):

Harmonic vibrations (cm^-1): 28, 48, 59, 64, 73, 90, 105, 113, 115, 152, 196, 218, 245, 254, 258, 287, 320, 331, 397, 414, 459, 473, 482, 506, 557, 573, 588, 694, 768, 801, 826, 850, 872, 883, 898, 948, 958, 1000, 1064, 1084, 1098, 1108, 1122, 1131, 1142, 1160, 1189, 1191, 1207, 1215, 1218, 1226, 1266, 1286, 1288, 1306, 1314, 1333, 1351, 1368, 1384, 1387, 1395, 1430, 1480, 1484, 1495, 1497, 1499, 1509, 1514, 1517, 1519, 1519, 3024, 3029, 3036, 3041, 3044, 3050, 3054, 3056, 3087, 3099, 3101, 3104, 3137, 3142, 3160, 3169
Zero-point energy: 679 kJ/mol
Entropy at 298.15 K (vibrations below 60 cm^-1 counted as 60): 569.5 J/(mol K)
Rotational constants (GHz): 0.871, 0.263, 0.223